# Calculated bond dissociation enthalpies of CC(=O)OCC#CCF (isolated molecules, 298.15 K, from a machine-learned potential, ±0.5 kcal/mol)

| bond | radicals formed | bond dissociation enthalpy (kcal/mol) |
| --- | --- | --- |
| C-C | methyl radical, [CH3] + O=[C]OCC#CCF | 94.9 |
| C-O | acetyl radical, C[C]=O + [O]CC#CCF | 100.2 |
| C-O | CC([O])=O + [CH2]C#CCF | 74.5 |
| C-C | [CH2]OC(C)=O + [C]#CCF | 121.9 |
| C-C | [C]#CCOC(C)=O + [CH2]F | 123.8 |
| C-F | [CH2]C#CCOC(C)=O + fluorine atom, [F] | 97.9 |
| C-H | [CH2]C(=O)OCC#CCF + hydrogen atom, [H] | 98.6 |
| C-H | CC(=O)O[CH]C#CCF + hydrogen atom, [H] | 87.1 |
| C-H | CC(=O)OCC#C[CH]F + hydrogen atom, [H] | 88.8 |